Calculated geometry (isolated molecules, Å, at the energy minimum):

28
C8H16N2SSi
H -0.122 0.377 -2.034
H 0.819 3.125 -1.071
C 0.098 1.086 -1.233
H -0.132 2.819 -2.530
C -1.211 1.287 -0.534
Si 0.713 -1.205 0.488
C 1.138 0.465 -0.288
H 1.522 2.206 -2.400
H 2.759 -1.211 1.889
H 0.721 -2.463 -1.653
N -2.279 0.590 -0.798
C 0.602 2.390 -1.848
H 2.067 0.336 -0.853
C 0.019 -2.332 -0.827
H 2.125 -2.843 1.700
C -3.049 1.853 0.848
S -1.436 2.431 0.745
H -1.495 -0.689 1.524
H -0.912 -1.929 -1.230
C -0.520 -1.021 1.881
N -3.345 0.915 0.001
H 1.373 1.180 0.510
H -0.197 -3.319 -0.415
H -3.760 2.243 1.557
H -0.663 -1.983 2.377
C 2.304 -1.902 1.178
H -0.171 -0.310 2.632
H 3.031 -2.093 0.387

Structure: C[C@@H](C[Si](C)(C)C)c1nncs1

51
C19H30OSi
H 2.822 -1.982 1.908
H -4.043 -0.839 3.151
H 0.896 -0.323 -6.375
H -1.884 0.210 2.967
H -0.982 -3.294 2.566
C 1.616 0.867 -1.933
H -0.011 2.754 -1.033
H 0.505 -0.176 -0.463
H 3.027 2.735 1.403
C -1.686 -2.676 2.010
H 2.420 0.126 -1.931
C -0.925 0.168 -5.343
C -2.200 -0.308 2.060
H -0.097 -0.425 4.585
H -2.549 0.705 -4.053
O -2.775 -2.405 2.879
H -2.448 0.444 1.312
C -1.123 -1.301 1.561
H -1.808 0.308 -1.267
H -3.954 -1.441 1.479
H -0.821 1.890 0.265
Si 0.592 -0.951 2.255
C 0.703 0.611 -3.108
C 0.515 -1.192 4.109
C 2.305 2.595 0.598
H 1.869 1.054 2.733
C 1.251 0.209 -4.329
C -0.680 0.788 -3.009
H -2.129 1.905 -1.906
C -1.329 1.191 -1.705
C -1.478 0.564 -4.134
C 1.819 -2.155 1.514
H 1.515 -1.130 4.542
H -2.034 -3.249 1.144
H -1.561 0.002 -6.201
C 1.805 1.151 0.589
C 0.880 0.846 -0.598
C 1.151 0.819 1.939
C -0.335 1.763 -0.704
H 1.868 -2.065 0.427
H 1.546 -3.186 1.749
C 0.452 -0.013 -5.441
H 0.305 1.493 2.118
C -3.374 -1.221 2.384
H 2.792 2.874 -0.336
H 1.481 3.288 0.772
H 0.093 -2.161 4.377
H 2.322 0.069 -4.401
H 2.678 0.497 0.476
H -1.094 -1.279 0.470
H 2.094 1.842 -2.069

Structure: C[C@@H](C[Si](C)(C)[C@@H]1CCOC1)[C@H]1CCc2ccccc2C1

51
C19H30OSi
H -0.673 1.992 5.447
H 3.028 -3.187 -4.485
C 2.180 -3.703 -4.023
C 1.776 -0.946 0.062
H 1.448 -4.030 -2.026
H -0.560 2.906 0.351
C 1.500 2.933 2.423
H -2.907 1.487 -2.269
C 1.234 -1.977 -2.716
H -3.362 2.074 -0.672
H -0.773 -0.025 1.111
H 1.408 -0.580 1.021
C 2.028 -3.282 -2.571
C -1.229 0.900 0.736
O 0.970 -3.315 -4.667
H -0.145 -3.577 -0.209
H 2.449 -0.189 -0.346
H 0.712 1.711 0.207
H 0.046 0.996 -1.845
H -1.674 0.162 3.430
H -0.639 -2.777 -3.509
H -1.874 2.640 -1.438
H 2.307 -4.776 -4.159
H 1.479 3.142 5.799
H 2.110 3.193 1.566
C -2.518 1.772 -1.292
C -0.707 -2.671 -0.441
C -1.818 1.208 3.143
H 2.371 -1.841 0.257
H 2.984 -3.152 -2.068
C -0.058 2.258 4.596
C 1.152 2.904 4.797
H 1.927 -1.203 -3.068
H -1.085 -0.090 -2.598
C -1.743 0.607 -0.680
C -2.342 1.264 1.715
H 2.887 3.744 3.842
H -2.443 -0.231 -0.576
C 0.280 2.285 2.210
C 0.297 -2.336 -3.868
H -1.175 -2.331 0.484
C 1.939 3.243 3.700
H 0.054 -1.477 -4.493
C -0.508 1.940 3.311
H -3.190 0.585 1.600
H -2.704 2.272 1.498
Si 0.406 -1.344 -1.150
C -0.163 1.988 0.796
H -1.505 -2.941 -1.134
H -2.552 1.618 3.839
C -0.625 0.156 -1.634

Structure: C[C@@H](C[Si](C)(C)[C@H]1CCOC1)[C@@H]1CCc2ccccc2C1

40
C11H21BrN3O2PSi
N -1.070 -2.745 -3.641
H -2.752 2.659 -1.937
H 3.859 -0.522 -0.259
Si 0.031 1.178 1.663
H 2.118 1.292 0.312
H -2.713 -0.588 -1.890
C -0.870 1.981 0.217
O 0.812 -3.311 0.393
H 1.679 -1.409 1.676
H -0.862 -1.164 1.680
C -1.857 2.265 -2.420
C 0.003 -2.233 -2.957
H 2.450 0.955 1.990
C -2.413 -0.065 -0.981
N -1.814 -3.379 -2.848
P -1.002 1.044 -1.354
H -0.438 -0.611 3.292
C 0.155 2.483 2.995
H 0.961 -0.477 -0.993
C 3.490 -1.109 0.582
C 0.685 -2.409 -0.415
Br 1.332 -1.269 -3.809
H -0.296 2.886 -0.015
H 3.614 -2.167 0.354
H -2.129 -0.812 -0.242
N 1.211 -1.177 -0.302
C -0.126 -2.603 -1.656
H 0.719 3.350 2.648
H 4.090 -0.870 1.460
H -2.137 1.790 -3.360
O -1.243 -3.325 -1.553
H -1.863 2.315 0.543
H -0.834 2.830 3.299
H -1.182 3.089 -2.646
H 0.658 2.091 3.881
C 2.024 -0.792 0.845
C 1.788 0.684 1.162
H -1.928 -0.051 2.541
C -0.884 -0.301 2.345
H -3.268 0.497 -0.600

Structure: C[C@@H](C[Si](C)(C)CP(C)C)NC(=O)c1onnc1Br

36
C10H19N3O2SSi
N -1.773 1.371 0.469
H -1.280 -0.421 -1.273
H 0.519 1.920 2.857
H -0.987 -1.518 -4.782
N -1.047 -0.842 -4.034
C -0.620 -1.280 -1.419
H -1.568 1.856 4.228
H 0.075 -1.850 2.442
H 2.304 2.756 -0.466
H -3.788 1.205 0.840
C -1.600 1.725 3.154
O 0.943 0.142 -2.892
H 0.229 1.533 -0.915
H 1.359 -3.695 -0.369
C -0.515 -1.837 1.523
O 0.813 -2.307 -3.316
H 2.445 -2.514 -1.088
C 1.440 0.250 0.305
S 0.184 -1.073 -2.959
H 1.881 0.252 1.309
H -0.944 -2.832 1.393
C 0.623 1.538 0.100
H 0.930 3.691 0.133
H -1.335 -1.132 1.662
N -2.808 1.527 2.616
H 2.278 0.273 -0.398
H 2.492 -2.810 0.657
H 1.961 2.804 1.260
H -1.058 0.108 -4.375
C 1.835 -2.727 -0.211
C 1.503 2.774 0.271
Si 0.565 -1.396 0.064
H -1.225 -2.184 -1.497
C -0.444 1.759 2.395
C -2.820 1.364 1.297
C -0.568 1.570 1.019

Structure: C[C@@H](C[Si](C)(C)CS(N)(=O)=O)c1ccncn1

40
C17H22Si
C -0.220 -2.183 -2.581
H 4.416 -1.122 1.497
H 0.738 -2.282 -3.091
C -1.446 -1.429 0.720
Si 0.656 1.465 -0.532
H -4.695 -0.712 1.379
C -0.099 -1.216 -1.404
C 1.743 0.019 3.235
C -1.396 -1.111 -0.636
H -2.548 -0.404 -2.308
H -0.548 -1.775 1.216
C 2.952 -0.619 2.986
H 0.113 1.129 2.406
C 1.729 2.812 -1.261
C 3.476 -0.627 1.697
C 1.566 0.653 0.892
C -3.743 -0.516 -0.537
H -1.592 1.482 0.552
C -3.778 -0.826 0.819
H 1.331 0.027 4.235
C -2.563 -0.658 -1.256
H 1.253 3.262 -2.134
H 1.334 0.041 -2.408
C -0.938 2.217 0.082
C 1.059 0.646 2.196
H 2.698 2.420 -1.574
H 0.649 -1.615 -0.713
H -4.635 -0.160 -1.034
H 3.211 -0.014 -0.332
H 1.909 3.602 -0.531
C 2.788 0.004 0.666
H -0.731 3.009 0.804
H -2.643 -1.533 2.499
C 0.386 0.166 -1.872
H -0.948 -1.820 -3.307
H -0.539 -3.170 -2.248
H -1.486 2.663 -0.750
H -0.318 0.570 -2.609
C -2.626 -1.286 1.446
H 3.484 -1.109 3.790

Structure: C[C@@H](C[Si](C)(C)c1ccccc1)c1ccccc1